Calculated acidities of CC(=O)Oc1ccc(-c2ccccc2)[nH]1 (gas phase, 298.15 K, machine-learned potential, ±0.03 eV)

ion formed,atom,deprotonation enthalpy (eV)
CC(=O)Oc1ccc(-c2ccccc2)[n-]1,N,14.644
[CH2-]C(=O)Oc1ccc(-c2ccccc2)[nH]1,C,15.309